Enthalpies of isomers (calculated, isolated molecules, 298.15 K)

C21H24OS (±0.014 eV):

isomer	relative enthalpy (eV)
O[C@H](c1ccc2ccccc2c1)[C@@H]1CCC[C@@H]2[C@H]1C[C@H]1CS[C@H]12	0.000
O[C@H](c1ccc2ccccc2c1)[C@@H]1CCC[C@H]2[C@H]1C[C@@H]1CS[C@@H]12	0.088
O[C@H](c1ccc2ccccc2c1)[C@H]1CCC[C@@H]2[C@H]1C[C@H]1CS[C@@H]12	0.927
O[C@H](c1ccc2ccccc2c1)[C@H]1CCC[C@@H]2[C@H]1C[C@@H]1CS[C@H]12	0.964

C7H13NO2 (±0.02 eV):

isomer	relative enthalpy (eV)
CC(=O)C(C)(C)CC(N)=O	0.000
C=CCOC(=O)NCCC	0.930
O[C@H]1OCC[C@@H]2CCN[C@@H]21	1.209
C1C[C@H]2OCOC[C@H]2CN1	1.491
C1C[C@H]2NCOC[C@@H]2CO1	1.570
C=CCC(=O)C[C@H](O)CN	1.608
C1C[C@H]2OCC[C@H]2NCO1	1.731
OCC/C=C/C=N/CCO	2.175
CC[C@H]1CC(=O)N(OC)C1	2.312
C#C[C@](O)(CN(C)C)OC	3.504
CN(C)CO/C=C/[C@H]1CO1	3.523
CC(C)(CC1CC1)[N+](=O)[O-]	3.960

C14H15F3O3 (±0.04 eV):

isomer	relative enthalpy (eV)
O=C(Oc1cccc(OC(F)(F)F)c1)C1CCCCC1	0.000
C[C@H]([C@@H]1C[C@@H](C(=O)Oc2ccccc2)CO1)C(F)(F)F	0.325

C9H20Si (±0.009 eV):

isomer	relative enthalpy (eV)
CC(C)C/C=C/[Si](C)(C)C	0.000
CC(C)C/C=C\[Si](C)(C)C	0.067

C12H18ClF3OS (±0.012 eV):

isomer	relative enthalpy (eV)
FC(F)(F)O[C@H]1CCC[C@@]2(Cl)CCCCCS[C@@H]12	0.000
FC(F)(F)O[C@H]1CCC[C@@]2(Cl)CCCCCS[C@H]12	0.072
FC(F)(F)O[C@H]1CCC[C@]2(Cl)CCCCCS[C@H]12	0.108
FC(F)(F)O[C@H]1CCC[C@]2(Cl)CCCCCS[C@@H]12	0.227

C10H10O2 (±0.01 eV):

isomer	relative enthalpy (eV)
C=C/C=C(\C#CC)C(=O)[C@H]1CO1	0.000
C=C/C=C(/C#CC)C(=O)[C@H]1CO1	0.118